Distorted molecules, calculated positions (Å), relaxed positions (Å), forces (eV/Å, ±0.009) and work on the way back, half of force times distance (eV). Atoms in the order of the SMILES, hydrogens last

N#C[C@@](N)(CCC(=O)O)Cc1ccccc1

atom x y z x0 y0 z0 Fx Fy Fz work
N1 -2.323 1.800 -0.641 -2.309 1.804 -0.646 1.283 -2.094 0.122 0.004
C2 -1.699 0.798 -0.615 -1.704 0.817 -0.635 -1.492 2.403 -0.335 0.030
C3 -0.916 -0.453 -0.668 -0.946 -0.463 -0.651 -1.098 -0.448 0.861 0.026
N4 -1.564 -1.490 0.166 -1.592 -1.484 0.159 -1.098 0.134 0.240 0.015
C5 -0.916 -0.975 -2.096 -0.911 -0.975 -2.098 1.764 -0.186 -0.277 0.005
C6 -0.216 -0.003 -3.071 -0.256 -0.034 -3.100 -1.928 -1.272 -1.628 0.082
C7 1.262 -0.196 -3.179 1.233 -0.218 -3.214 -0.017 -1.577 -0.101 0.019
O8 1.876 -1.196 -2.866 1.856 -1.183 -2.855 -0.353 0.532 0.172 0.008
O9 1.817 0.806 -3.821 1.814 0.839 -3.815 0.981 1.306 -0.531 0.018
C10 0.471 -0.165 -0.121 0.472 -0.211 -0.100 0.612 -1.817 1.048 0.053
C11 0.479 0.165 1.373 0.489 0.164 1.357 0.011 0.247 -0.511 0.004
C12 0.650 -0.816 2.357 0.673 -0.814 2.335 0.459 -0.654 -1.591 0.022
C13 0.655 -0.495 3.688 0.660 -0.479 3.685 0.123 -0.133 0.993 -0.002
C14 0.458 0.824 4.047 0.463 0.842 4.073 -0.068 0.495 1.154 0.019
C15 0.265 1.812 3.091 0.283 1.824 3.105 0.121 0.984 1.653 0.019
C16 0.308 1.492 1.779 0.298 1.487 1.757 -0.517 0.504 -2.821 0.032
H17 -1.620 -1.189 1.161 -1.638 -1.191 1.128 -0.005 -0.225 -1.124 0.019
H18 -2.547 -1.654 -0.176 -2.541 -1.639 -0.158 1.441 0.308 0.574 0.012
H19 -0.368 -1.948 -2.096 -0.389 -1.930 -2.087 -0.417 0.714 0.035 0.011
H20 -1.922 -1.161 -2.411 -1.941 -1.161 -2.404 -0.607 -0.005 -0.164 0.005
H21 -0.513 1.019 -2.878 -0.472 1.014 -2.888 0.240 0.315 0.062 0.004
H22 -0.662 -0.225 -4.140 -0.652 -0.219 -4.100 1.091 0.435 1.856 0.044
H23 2.769 0.633 -3.932 2.753 0.627 -3.891 -0.452 -0.114 0.115 0.006
H24 1.034 -1.118 -0.279 1.037 -1.126 -0.266 -0.235 0.797 0.066 -0.003
H25 0.936 0.609 -0.698 0.939 0.582 -0.687 0.293 0.507 -0.181 -0.007
H26 0.881 -1.829 2.023 0.829 -1.842 2.034 -0.249 0.166 0.172 0.006
H27 0.849 -1.256 4.451 0.808 -1.247 4.431 -0.146 0.324 -0.367 0.008
H28 0.473 1.122 5.100 0.454 1.104 5.121 -0.033 -0.228 -0.383 -0.002
H29 0.135 2.850 3.419 0.133 2.853 3.400 0.009 -0.499 -0.213 0.001
H30 0.144 2.274 0.979 0.156 2.257 1.010 0.284 -0.920 1.104 0.027

Sum of the work: 0.486 eV. Energy above the relaxed shape: 0.499 eV

NC(=O)[C@@H]1CC[C@H]1N

atom x y z x0 y0 z0 Fx Fy Fz work
N1 1.712 -1.566 0.872 1.682 -1.578 0.864 0.475 -1.903 -2.664 0.015
C2 0.998 -1.518 -0.330 0.995 -1.510 -0.310 1.175 0.294 2.372 0.023
O3 1.341 -2.079 -1.324 1.331 -2.098 -1.319 0.555 -0.985 -1.503 0.003
C4 -0.187 -0.679 -0.232 -0.221 -0.628 -0.224 -1.629 2.961 0.087 0.104
C5 -0.824 0.000 -1.500 -0.864 -0.052 -1.494 -1.583 -2.685 -0.443 0.100
C6 -1.138 1.255 -0.700 -1.136 1.248 -0.699 1.132 -0.235 -0.116 0.002
C7 -0.005 0.844 0.244 -0.009 0.816 0.271 -0.290 -1.391 1.743 0.044
N8 0.001 1.042 1.724 -0.039 1.012 1.704 -2.263 -2.610 -1.177 0.096
H9 1.476 -0.948 1.573 1.463 -0.928 1.602 -0.424 1.385 1.714 0.041
H10 2.584 -2.094 0.891 2.566 -2.051 0.865 -0.646 0.492 0.022 0.016
H11 -0.959 -1.107 0.427 -0.974 -1.110 0.407 0.210 -0.056 -0.346 0.002
H12 -0.086 0.092 -2.299 -0.115 0.089 -2.269 -0.090 0.233 0.203 0.004
H13 -1.707 -0.606 -1.897 -1.715 -0.582 -1.910 1.137 1.011 0.270 0.006
H14 -1.033 2.181 -1.219 -1.034 2.203 -1.210 0.110 0.736 -0.263 0.007
H15 -2.074 1.241 -0.203 -2.104 1.206 -0.196 -0.974 -0.267 0.377 0.021
H16 0.927 1.175 -0.140 0.950 1.180 -0.102 0.931 0.445 -0.283 0.006
H17 -0.980 0.820 2.080 -0.964 0.818 2.067 1.828 0.511 -0.549 0.018
H18 0.190 1.969 1.935 0.187 1.966 1.952 0.342 2.065 0.554 0.001

Sum of the work: 0.508 eV. Energy above the relaxed shape: 0.512 eV

C#C/C=C/CC=O

atom x y z x0 y0 z0 Fx Fy Fz work
C1 -2.568 2.046 1.132 -2.550 2.155 1.182 0.345 -0.197 -0.928 -0.031
C2 -1.925 1.145 0.607 -1.903 1.229 0.758 -3.250 5.703 3.293 0.452
C3 -1.094 0.188 0.269 -1.166 0.120 0.250 -7.943 -4.260 -3.307 0.462
C4 0.100 0.045 0.299 0.168 0.036 0.305 14.436 -0.257 1.199 0.496
C5 1.110 -1.177 -0.220 0.929 -1.135 -0.219 -8.274 3.898 -6.616 0.827
C6 2.081 -0.816 -1.277 2.035 -0.762 -1.175 -2.227 3.334 4.030 0.347
O7 2.325 0.341 -1.452 2.340 0.369 -1.456 0.588 1.184 -1.362 0.024
H8 -3.074 2.971 1.363 -3.108 2.978 1.555 0.105 -0.655 0.012 -0.003
H9 -1.650 -0.588 -0.238 -1.741 -0.682 -0.198 -0.170 -0.705 -0.338 0.034
H10 0.720 0.849 0.840 0.738 0.848 0.736 -0.808 -1.109 -0.948 0.043
H11 0.344 -1.903 -0.650 0.271 -1.848 -0.720 1.013 0.427 0.278 -0.035
H12 1.374 -1.558 0.583 1.407 -1.692 0.596 3.483 -3.704 7.155 0.352
H13 2.623 -1.570 -1.606 2.581 -1.617 -1.613 2.701 -3.659 -2.466 0.038

Sum of the work: 3.006 eV. Energy above the relaxed shape: 2.936 eV

C[SiH2]OCC(C)(C)C

atom x y z x0 y0 z0 Fx Fy Fz work
C1 -1.397 2.022 -2.898 -1.397 2.022 -2.898 -0.032 -0.001 0.011 0.000
Si2 -0.710 2.216 -1.192 -0.710 2.216 -1.192 0.007 0.001 0.012 0.000
O3 -0.330 0.719 -0.644 -0.330 0.719 -0.644 0.002 -0.004 0.017 0.000
C4 0.221 0.522 0.650 0.221 0.522 0.650 -0.022 0.003 0.006 0.000
C5 0.470 -0.959 0.907 0.470 -0.959 0.907 -0.037 0.100 -0.021 0.000
C6 -0.848 -1.723 0.826 -0.848 -1.723 0.826 0.009 0.025 0.011 0.000
C7 1.452 -1.502 -0.126 1.452 -1.502 -0.126 -0.567 3.321 -0.600 0.000
C8 1.062 -1.091 2.307 1.062 -1.091 2.307 -0.011 -0.004 0.000 0.000
H9 -1.673 2.992 -3.312 -1.673 2.992 -3.312 -0.002 0.005 -0.002 0.000
H10 -2.286 1.392 -2.885 -2.286 1.392 -2.885 0.018 0.010 -0.003 0.000
H11 -0.663 1.566 -3.560 -0.663 1.566 -3.560 0.012 -0.012 -0.011 0.000
H12 0.499 3.072 -1.192 0.499 3.072 -1.192 -0.005 -0.003 -0.001 0.000
H13 -1.697 2.846 -0.284 -1.697 2.846 -0.284 0.002 -0.001 -0.004 0.000
H14 -0.468 0.912 1.409 -0.468 0.912 1.409 0.010 0.002 -0.009 0.000
H15 1.167 1.070 0.735 1.167 1.070 0.735 -0.007 -0.005 0.004 0.000
H16 -1.559 -1.349 1.566 -1.559 -1.349 1.566 0.013 -0.013 -0.014 0.000
H17 -1.295 -1.617 -0.161 -1.295 -1.617 -0.161 0.001 -0.001 0.003 0.000
H18 -0.684 -2.783 1.020 -0.684 -2.783 1.020 -0.007 -0.012 0.000 0.000
H19 1.054 -1.391 -1.134 1.054 -1.391 -1.134 -0.009 0.076 0.004 0.000
H20 1.629 -2.476 0.041 1.644 -2.560 0.056 0.635 -3.550 0.619 0.159
H21 2.404 -0.971 -0.074 2.404 -0.971 -0.074 -0.028 0.068 -0.018 0.000
H22 1.258 -2.138 2.538 1.258 -2.138 2.538 0.001 0.004 0.005 0.000
H23 0.377 -0.702 3.063 0.377 -0.702 3.063 0.011 -0.009 -0.010 0.000
H24 2.004 -0.547 2.389 2.004 -0.547 2.389 0.004 0.002 0.002 0.000

Sum of the work: 0.159 eV. Energy above the relaxed shape: 0.145 eV